Bond lengths and angles (calculated, gas phase, atoms numbered as in the SMILES, hydrogens last)

**C=C/C=C/C(=O)OCP(C)C**

{"bond": "C1=C2", "length_angstrom": 1.339}
{"bond": "C2-C3", "length_angstrom": 1.449}
{"bond": "C3=C4", "length_angstrom": 1.341}
{"bond": "C4-C5", "length_angstrom": 1.475}
{"bond": "C5=O6", "length_angstrom": 1.206}
{"bond": "C5-O7", "length_angstrom": 1.349}
{"bond": "O7-C8", "length_angstrom": 1.439}
{"bond": "C8-P9", "length_angstrom": 1.837}
{"bond": "P9-C10", "length_angstrom": 1.835}
{"bond": "P9-C11", "length_angstrom": 1.835}

{"angle": "C1-C2-C3", "value_degrees": 122.6}
{"angle": "C2-C3-C4", "value_degrees": 124.0}
{"angle": "C3-C4-C5", "value_degrees": 120.2}
{"angle": "C4-C5-O6", "value_degrees": 125.7}
{"angle": "C4-C5-O7", "value_degrees": 110.7}
{"angle": "O6-C5-O7", "value_degrees": 123.5}
{"angle": "C5-O7-C8", "value_degrees": 114.7}
{"angle": "O7-C8-P9", "value_degrees": 111.8}
{"angle": "C8-P9-C10", "value_degrees": 99.6}
{"angle": "C8-P9-C11", "value_degrees": 99.6}
{"angle": "C10-P9-C11", "value_degrees": 99.8}

**COc1ncc(OC(F)(F)F)cc1[Si](C)(C)CC(C)=O**

{"bond": "C1-O2", "length_angstrom": 1.427}
{"bond": "O2-C3", "length_angstrom": 1.344}
{"bond": "C3:N4", "length_angstrom": 1.320}
{"bond": "N4:C5", "length_angstrom": 1.341}
{"bond": "C5:C6", "length_angstrom": 1.376}
{"bond": "C6-O7", "length_angstrom": 1.399}
{"bond": "O7-C8", "length_angstrom": 1.348}
{"bond": "C8-F9", "length_angstrom": 1.318}
{"bond": "C8-F10", "length_angstrom": 1.335}
{"bond": "C8-F11", "length_angstrom": 1.333}
{"bond": "C6:C12", "length_angstrom": 1.392}
{"bond": "C12:C13", "length_angstrom": 1.386}
{"bond": "C13-Si14", "length_angstrom": 1.880}
{"bond": "Si14-C15", "length_angstrom": 1.857}
{"bond": "Si14-C16", "length_angstrom": 1.866}
{"bond": "Si14-C17", "length_angstrom": 1.890}
{"bond": "C17-C18", "length_angstrom": 1.502}
{"bond": "C18-C19", "length_angstrom": 1.508}
{"bond": "C18=O20", "length_angstrom": 1.213}
{"bond": "C13:C3", "length_angstrom": 1.413}

{"angle": "C1-O2-C3", "value_degrees": 117.3}
{"angle": "O2-C3-N4", "value_degrees": 119.1}
{"angle": "O2-C3-C13", "value_degrees": 115.0}
{"angle": "N4-C3-C13", "value_degrees": 125.9}
{"angle": "C3-N4-C5", "value_degrees": 117.2}
{"angle": "N4-C5-C6", "value_degrees": 122.1}
{"angle": "C5-C6-O7", "value_degrees": 119.5}
{"angle": "C5-C6-C12", "value_degrees": 120.1}
{"angle": "O7-C6-C12", "value_degrees": 120.3}
{"angle": "C6-O7-C8", "value_degrees": 115.4}
{"angle": "O7-C8-F9", "value_degrees": 107.8}
{"angle": "O7-C8-F10", "value_degrees": 112.4}
{"angle": "O7-C8-F11", "value_degrees": 112.4}
{"angle": "F9-C8-F10", "value_degrees": 108.5}